Conformers of C[Si](C)(C)CC(=O)C[C@@H](O)C=O, calculated (gas phase, atoms numbered as in the SMILES, hydrogens last, ±0.4 kJ/mol)

| conformer | shape | ΔE (kJ/mol) |
| --- | --- | --- |
| 1 | C1-Si2-C5-C6 -69°; Si2-C5-C6-O7 -87°; C5-C6-C8-C9 -166°; C6-C8-C9-O10 -64°; C8-C9-O10-H27 58°; hydrogen bond O10-H···O7 2.04 Å | 0.00 |
| 2 | C1-Si2-C5-C6 70°; Si2-C5-C6-O7 90°; C5-C6-C8-C9 142°; C6-C8-C9-O10 -70°; C8-C9-O10-H27 138°; hydrogen bond O10-H···O12 2.02 Å | 4.16 |
| 3 | C1-Si2-C5-C6 50°; Si2-C5-C6-O7 79°; C5-C6-C8-C9 173°; C6-C8-C9-O10 -59°; C8-C9-O10-H27 63°; hydrogen bond O10-H···O7 2.08 Å | 5.59 |
| 4 | C1-Si2-C5-C6 172°; Si2-C5-C6-O7 81°; C5-C6-C8-C9 166°; C6-C8-C9-O10 65°; C8-C9-O10-H27 -61°; hydrogen bond O10-H···O7 2.08 Å | 7.41 |